# Calculated bonds broken and formed (gas phase, 298.15 K, bond dissociation enthalpies in kcal/mol, machine-learned potential, ±0.4 kcal/mol)

C=CC(=C)C=C[SiH3] + [H][H] → C=C[SiH3] + C=CC=C; broken C-C in C=CC(=C)C=C[SiH3] 101.2, H-H in [H][H] 104.1; formed C-H in C=C[SiH3] 107.7, C-H in C=CC=C 101.4; ΔH 205.3 - 209.1 = -3.8 kcal/mol